## Computed bonds broken and formed (gas phase, 298.15 K, bond dissociation enthalpies in kJ/mol, ±2 kJ/mol)

Cc1ccc2nn[nH]c2c1 + [H][H] (hydrogen) -> c1ccc2[nH]nnc2c1 + C (methane): ΔH -41.6 kJ/mol
  broken: C-C in Cc1ccc2nn[nH]c2c1 434.5, H-H in [H][H] (hydrogen) 435.4
  formed: C-H in c1ccc2[nH]nnc2c1 473.5, C-H in C (methane) 438.0